Enthalpies of homolysis, computed (gas phase, 298.15 K, machine-learned potential, ±1.8 kJ/mol):

C#CCOC(=O)NC

bond,radicals formed,enthalpy of homolysis (kJ/mol)
C-O,C#C[CH2] + CNC([O])=O,311.5
C-H,C#C[CH]OC(=O)NC + hydrogen atom ([H]),363.4
C-H,C#CCOC(=O)N[CH2] + hydrogen atom ([H]),394.1
C-N,C#CCOC([NH])=O + methyl radical ([CH3]),399.6
C-O,C#CC[O] + CN[C]=O,415.4
C-N,C#CCO[C]=O + C[NH],427.1
N-H,C#CCOC(=O)[N]C + hydrogen atom ([H]),450.6
C-C,[C]#C + [CH2]OC(=O)NC,505.5
C-H,[C]#CCOC(=O)NC + hydrogen atom ([H]),558.2

[N-]=[N+]=NCS

bond,radicals formed,enthalpy of homolysis (kJ/mol)
C-N,[N]=[N+]=[N-] + [CH2]S,274.2
C-S,[CH2]N=[N+]=[N-] + sulfanyl radical ([SH]),276.1
S-H,[N-]=[N+]=NC[S] + hydrogen atom ([H]),366.7
C-H,[N-]=[N+]=N[CH]S + hydrogen atom ([H]),370.2